Calculated bond strengths of COC(O)(CC1CC1)P(C)C (gas phase, 298.15 K, some bonds left out, ±2 kJ/mol):

bond	radicals formed	bond dissociation enthalpy (kJ/mol)
C-P	CO[C](O)CC1CC1 + C[P]C	278.2
C-P	COC(O)(CC1CC1)[P]C + [CH3]	310.2
C-C	CO[C](O)P(C)C + [CH2]C1CC1	335.5
C-O	C[O] + CP(C)[C](O)CC1CC1	346.2
C-H	COC(O)([CH]C1CC1)P(C)C + [H]	393.4
C-O	CO[C](CC1CC1)P(C)C + [OH]	394.1
C-H	[CH2]OC(O)(CC1CC1)P(C)C + [H]	402.6
C-H	[CH2]P(C)C(O)(CC1CC1)OC + [H]	403.7
C-C	[CH2]C(O)(OC)P(C)C + [CH]1CC1	405.4
C-H	COC(O)(C[C]1CC1)P(C)C + [H]	445.8
C-H	COC(O)(CC1[CH]C1)P(C)C + [H]	455.1